Deprotonation enthalpies (computed, gas phase, 298.15 K, from a machine-learned potential, ±0.5 kcal/mol)

NCCC(Cc1ccccc1)N=O:

ion formed: atom, deprotonation enthalpy (kcal/mol)
[NH-]CCC(Cc1ccccc1)N=O: N, 383.4

CS(=O)CCCl:

[CH2-]S(=O)CCCl: C, 367.3

NS(=O)(=O)c1onnc1F:

[NH-]S(=O)(=O)c1onnc1F: N, 323.9